## Reaction thermochemistry, computed (isolated molecules, 298.15 K, machine-learned potential, ±0.8 kcal/mol)

| reaction | type | heat of reaction (kcal/mol) | ΔG (kcal/mol) |
| --- | --- | --- | --- |
| C#Cc1cc(C=O)cc(OC(C)=O)n1 + O[N+](=O)[O-] ⇌ C#Cc1cc(C=O)c([N+](=O)[O-])c(OC(C)=O)n1 + O | nitration of the aromatic ring with nitric acid | -20.2 | -18.6 |
| C#Cc1cc(C=O)cc(OC(C)=O)n1 + O ⇌ C#Cc1cc(C=O)cc(O)n1 + CC(=O)O | hydrolysis of the C(=O)-O bond | -7.7 | -8.9 |
| C#Cc1cc(CN)nc(C(C)=O)c1 + C#N ⇌ C#Cc1cc(CN)nc(C(C)(O)C#N)c1 | addition of hydrogen cyanide to the carbonyl group | -9.9 | 2.0 |
| C#Cc1cc(CN)nc(C(C)=O)c1 + ClCl ⇌ C#Cc1cc(C(C)=O)nc(C(N)Cl)c1 + Cl | chlorination of a saturated carbon | -34.4 | -33.3 |
| C#Cc1cc(Cl)cc(C(N)=O)n1 + O ⇌ C#Cc1cc(Cl)cc(C(=O)O)n1 + N | hydrolysis of the C(=O)-N bond | 4.3 | 4.7 |
| C#Cc1cc(Cl)cc(C(N)=O)n1 + [H][H] ⇌ C=Cc1cc(Cl)cc(C(N)=O)n1 | hydrogenation of the C#C bond to C=C | -44.3 | -35.4 |
| C#Cc1cc(S)cc(F)n1 + O[N+](=O)[O-] ⇌ C#Cc1cc(S)c([N+](=O)[O-])c(F)n1 + O | nitration of the aromatic ring with nitric acid | -20.3 | -18.6 |
| C#Cc1cc(S)cc(F)n1 + [H][H] ⇌ C=Cc1cc(S)cc(F)n1 | hydrogenation of the C#C bond to C=C | -45.2 | -36.2 |